## Computed conformers of C(=C\C1CC1)/C=N/c1ccncc1 (gas phase, atoms numbered as in the SMILES, hydrogens last, ±0.1 kcal/mol)

conformer: shape | energy above the lowest (kcal/mol)
1: C1-C2-C3-C4 -145°; C2-C1-C6-N7 -179°; C6-N7-C8-C9 -96° | 0.00
2: C1-C2-C3-C4 81°; C2-C1-C6-N7 -180°; C6-N7-C8-C9 -46° | 0.65
3: C1-C2-C3-C4 14°; C2-C1-C6-N7 180°; C6-N7-C8-C9 -47° | 0.65
4: C1-C2-C3-C4 -145°; C2-C1-C6-N7 2°; C6-N7-C8-C9 -135° | 1.50